# Reaction energies (calculated, isolated molecules, 298.15 K, ±0.03 eV)

reaction	type	ΔH (eV)	Gibbs energy of reaction (eV)
OCC(O)Cc1ccc(Cl)cc1 -> OCC=Cc1ccc(Cl)cc1 + O	reverse of the addition of water to the C=C bond	0.472	-0.043
OCCCc1ccc(Cl)cc1 -> OCC=Cc1ccc(Cl)cc1 + [H][H]	reverse of the hydrogenation of the C=C bond	1.185	0.791
OCC(Cl)Cc1ccc(Cl)cc1 -> OCC=Cc1ccc(Cl)cc1 + Cl	reverse of the addition of hydrogen chloride to the C=C bond	0.672	0.175
O=[N+]([O-])c1cc(Cl)ccc1C=CCO + O -> OCC=Cc1ccc(Cl)cc1 + O[N+](=O)[O-]	reverse of the nitration of the aromatic ring with nitric acid	1.112	1.033